**Effects of one substituent (calculated, gas phase, 298.15 K, ±2 kJ/mol)**

Bond dissociation enthalpy

substituent	molecule	product	bond dissociation enthalpy (kJ/mol)
methoxycarbonyl	COC(=O)NC(C)C(=O)O	COC(=O)[N]C(C)C(=O)O + [H]	459
2-furyl	CC(Nc1ccco1)C(=O)O	CC([N]c1ccco1)C(=O)O + [H]	336
4-pyridyl	CC(Nc1ccncc1)C(=O)O	CC([N]c1ccncc1)C(=O)O + [H]	400
H	alanine (CC(N)C(=O)O)	CC([NH])C(=O)O + [H]	425
4-methoxyphenyl	COc1ccc(NC(C)C(=O)O)cc1	COc1ccc([N]C(C)C(=O)O)cc1 + [H]	351
ethynyl	C#CNC(C)C(=O)O	C#C[N]C(C)C(=O)O + [H]	360

substituent	molecule	product	bond dissociation enthalpy (kJ/mol)
4-fluorophenyl	Fc1ccc(Cc2cccc(C(F)F)c2)cc1	Fc1ccc([CH]c2cccc(C(F)F)c2)cc1 + [H]	348
4-pyridyl	FC(F)c1cccc(Cc2ccncc2)c1	FC(F)c1cccc([CH]c2ccncc2)c1 + [H]	351
amino	NCc1cccc(C(F)F)c1	N[CH]c1cccc(C(F)F)c1 + [H]	334
ethynyl	C#CCc1cccc(C(F)F)c1	C#C[CH]c1cccc(C(F)F)c1 + [H]	331
hydroxy	OCc1cccc(C(F)F)c1	O[CH]c1cccc(C(F)F)c1 + [H]	347
chloro	FC(F)c1cccc(CCl)c1	FC(F)c1cccc([CH]Cl)c1 + [H]	362
H	Cc1cccc(C(F)F)c1	[CH2]c1cccc(C(F)F)c1 + [H]	376

Deprotonation enthalpy

substituent	molecule	product	deprotonation enthalpy (kJ/mol)
H	COC(=O)C[Si](C)(C)C	COC(=O)[CH-][Si](C)(C)C	1510
bromo	C[Si](C)(C)CC(=O)OCBr	C[Si](C)(C)[CH-]C(=O)OCBr	1464
acetyl	CC(=O)COC(=O)C[Si](C)(C)C	CC(=O)COC(=O)[CH-][Si](C)(C)C	1477
mercapto	C[Si](C)(C)CC(=O)OCS	C[Si](C)(C)[CH-]C(=O)OCS	1483
dihydroxyboryl	C[Si](C)(C)CC(=O)OCB(O)O	C[Si](C)(C)[CH-]C(=O)OCB(O)O	1469
aminomethyl	C[Si](C)(C)CC(=O)OCCN	C[Si](C)(C)[CH-]C(=O)OCCN	1494